Bond dissociation enthalpies, calculated (isolated molecules, 298.15 K, ±2 kJ/mol):

COC(=O)CNC(=O)NCS(C)(=O)=O

bond	radicals formed	bond dissociation enthalpy (kJ/mol)
C-O	methyl radical ([CH3]) + CS(=O)(=O)CNC(=O)NCC([O])=O	371.1
C-O	methoxy radical (C[O]) + CS(=O)(=O)CNC(=O)NC[C]=O	423.5
C-C	CO[C]=O + [CH2]NC(=O)NCS(C)(=O)=O	366.8
C-N	[CH2]C(=O)OC + CS(=O)(=O)CNC([NH])=O	370.5
C-N	COC(=O)C[NH] + CS(=O)(=O)CN[C]=O	405.1
C-N	COC(=O)CN[C]=O + CS(=O)(=O)C[NH]	404.1
C-N	COC(=O)CNC([NH])=O + [CH2]S(C)(=O)=O	398.3
C-S	[CH2]NC(=O)NCC(=O)OC + C[S](=O)=O	279.4
C-S	COC(=O)CNC(=O)NC[S](=O)=O + methyl radical ([CH3])	297.5
C-H	[CH2]OC(=O)CNC(=O)NCS(C)(=O)=O + hydrogen atom ([H])	421.5
C-H	COC(=O)[CH]NC(=O)NCS(C)(=O)=O + hydrogen atom ([H])	351.1
N-H	COC(=O)C[N]C(=O)NCS(C)(=O)=O + hydrogen atom ([H])	436.1
N-H	COC(=O)CNC(=O)[N]CS(C)(=O)=O + hydrogen atom ([H])	441.3
C-H	COC(=O)CNC(=O)N[CH]S(C)(=O)=O + hydrogen atom ([H])	388.2
C-H	[CH2]S(=O)(=O)CNC(=O)NCC(=O)OC + hydrogen atom ([H])	435.9

CC(C)COCC(C)C

bond	radicals formed	bond dissociation enthalpy (kJ/mol)
C-C	methyl radical ([CH3]) + C[CH]COCC(C)C	374.0
C-C	isopropyl radical (C[CH]C) + [CH2]OCC(C)C	357.8
C-O	[CH2]C(C)C + CC(C)C[O]	361.6
C-H	[CH2]C(C)COCC(C)C + hydrogen atom ([H])	426.0
C-H	C[C](C)COCC(C)C + hydrogen atom ([H])	410.0
C-H	CC(C)[CH]OCC(C)C + hydrogen atom ([H])	399.3

[N-]=[N+]=Nc1ccc(C(F)(F)F)o1

bond	radicals formed	bond dissociation enthalpy (kJ/mol)
C-N	[N]=[N+]=[N-] + FC(F)(F)c1cc[c]o1	394.3
C-C	[N-]=[N+]=Nc1cc[c]o1 + F[C](F)F	485.7
C-F	[N-]=[N+]=Nc1ccc([C](F)F)o1 + fluorine atom ([F])	490.9
C-H	[N-]=[N+]=Nc1[c]cc(C(F)(F)F)o1 + hydrogen atom ([H])	511.5
C-H	[N-]=[N+]=Nc1c[c]c(C(F)(F)F)o1 + hydrogen atom ([H])	507.5

C=CC(C=O)OC(F)(F)F

bond	radicals formed	bond dissociation enthalpy (kJ/mol)
C-C	vinyl radical ([CH]=C) + O=C[CH]OC(F)(F)F	376.5
C-C	C=C[CH]OC(F)(F)F + formyl radical ([CH]=O)	273.1
C-O	C=C[CH]C=O + [O]C(F)(F)F	318.4
C-O	C=CC([O])C=O + F[C](F)F	432.4
C-F	C=CC(C=O)O[C](F)F + fluorine atom ([F])	535.9
C-H	[CH]=CC(C=O)OC(F)(F)F + hydrogen atom ([H])	470.1
C-H	C=[C]C(C=O)OC(F)(F)F + hydrogen atom ([H])	463.5
C-H	C=C[C](C=O)OC(F)(F)F + hydrogen atom ([H])	331.8
C-H	C=CC([C]=O)OC(F)(F)F + hydrogen atom ([H])	379.2